**Conformers (calculated, gas phase, atoms numbered as in the SMILES, hydrogens last, machine-learned potential, ±0.1 kcal/mol)**

**C[C@@]12NCC[C@@H]1CC[C@@H](C(=O)CNc1cc[nH]c1)[C@H](Br)O2**

{"conformer": "1", "shape": "C8-C9-C10-O11 69°; C9-C10-C12-N13 47°; C10-C12-N13-C14 77°; C12-N13-C14-C15 172°", "delta_e_kcal_per_mol": 0.00}
{"conformer": "2", "shape": "C8-C9-C10-O11 53°; C9-C10-C12-N13 11°; C10-C12-N13-C14 61°; C12-N13-C14-C15 26°", "delta_e_kcal_per_mol": 1.24}
{"conformer": "3", "shape": "C8-C9-C10-O11 68°; C9-C10-C12-N13 162°; C10-C12-N13-C14 -73°; C12-N13-C14-C15 162°", "delta_e_kcal_per_mol": 1.96}
{"conformer": "4", "shape": "C8-C9-C10-O11 72°; C9-C10-C12-N13 168°; C10-C12-N13-C14 161°; C12-N13-C14-C15 -168°", "delta_e_kcal_per_mol": 3.19}
{"conformer": "5", "shape": "C8-C9-C10-O11 71°; C9-C10-C12-N13 45°; C10-C12-N13-C14 80°; C12-N13-C14-C15 -16°", "delta_e_kcal_per_mol": 3.89}

**C[C@@]12NCC[C@@H]1CCC[C@@H]2CSc1c[nH]nn1**

{"conformer": "1", "shape": "C9-C10-C11-S12 69°; C10-C11-S12-C13 70°; C11-S12-C13-C14 -146°; C1 on C2 equatorial; N3 on C2 axial; C5 on C6 equatorial; C11 on C10 equatorial", "delta_e_kcal_per_mol": 0.00}
{"conformer": "2", "shape": "C9-C10-C11-S12 71°; C10-C11-S12-C13 71°; C11-S12-C13-C14 105°; C1 on C2 equatorial; N3 on C2 axial; C5 on C6 equatorial; C11 on C10 equatorial", "delta_e_kcal_per_mol": 0.41}
{"conformer": "3", "shape": "C9-C10-C11-S12 65°; C10-C11-S12-C13 83°; C11-S12-C13-C14 166°; C1 on C2 equatorial; N3 on C2 axial; C5 on C6 equatorial; C11 on C10 equatorial", "delta_e_kcal_per_mol": 0.66}
{"conformer": "4", "shape": "C9-C10-C11-S12 138°; C10-C11-S12-C13 -67°; C11-S12-C13-C14 167°; C1 on C2 equatorial; N3 on C2 axial; C5 on C6 equatorial; C11 on C10 equatorial", "delta_e_kcal_per_mol": 1.42}
{"conformer": "5", "shape": "C9-C10-C11-S12 62°; C10-C11-S12-C13 160°; C11-S12-C13-C14 136°; C1 on C2 equatorial; N3 on C2 axial; C5 on C6 equatorial; C11 on C10 equatorial", "delta_e_kcal_per_mol": 1.53}

**C[C@@]12NCC[C@@H]1CCC[C@H]2CSc1c[nH]nn1**

{"conformer": "1", "shape": "C9-C10-C11-S12 -74°; C10-C11-S12-C13 -76°; C11-S12-C13-C14 -179°", "delta_e_kcal_per_mol": 0.00}
{"conformer": "2", "shape": "C9-C10-C11-S12 -73°; C10-C11-S12-C13 -74°; C11-S12-C13-C14 -3°", "delta_e_kcal_per_mol": 0.58}
{"conformer": "3", "shape": "C9-C10-C11-S12 -77°; C10-C11-S12-C13 -70°; C11-S12-C13-C14 160°", "delta_e_kcal_per_mol": 0.81}
{"conformer": "4", "shape": "C9-C10-C11-S12 -52°; C10-C11-S12-C13 -171°; C11-S12-C13-C14 172°; C1 on C2 equatorial; N3 on C2 axial; C5 on C6 equatorial; C11 on C10 axial", "delta_e_kcal_per_mol": 2.15}
{"conformer": "5", "shape": "C9-C10-C11-S12 -143°; C10-C11-S12-C13 73°; C11-S12-C13-C14 -170°; C1 on C2 equatorial; N3 on C2 axial; C5 on C6 equatorial; C11 on C10 axial", "delta_e_kcal_per_mol": 2.49}

**C[C@@]12NCC[C@H]1CCC[C@@H]2CSc1c[nH]nn1**

{"conformer": "1", "shape": "C9-C10-C11-S12 75°; C10-C11-S12-C13 69°; C11-S12-C13-C14 -163°; C1 on C2 axial; N3 on C2 equatorial; C5 on C6 equatorial; C11 on C10 axial", "delta_e_kcal_per_mol": 0.00}
{"conformer": "2", "shape": "C9-C10-C11-S12 108°; C10-C11-S12-C13 74°; C11-S12-C13-C14 108°; C1 on C2 axial; N3 on C2 equatorial; C5 on C6 equatorial; C11 on C10 axial", "delta_e_kcal_per_mol": 0.25}
{"conformer": "3", "shape": "C9-C10-C11-S12 73°; C10-C11-S12-C13 -90°; C11-S12-C13-C14 148°; C1 on C2 axial; N3 on C2 equatorial; C5 on C6 equatorial; C11 on C10 axial", "delta_e_kcal_per_mol": 0.31}
{"conformer": "4", "shape": "C9-C10-C11-S12 75°; C10-C11-S12-C13 80°; C11-S12-C13-C14 115°; C1 on C2 axial; N3 on C2 equatorial; C5 on C6 equatorial; C11 on C10 axial", "delta_e_kcal_per_mol": 0.33}
{"conformer": "5", "shape": "C9-C10-C11-S12 83°; C10-C11-S12-C13 75°; C11-S12-C13-C14 12°; C1 on C2 axial; N3 on C2 equatorial; C5 on C6 equatorial; C11 on C10 axial", "delta_e_kcal_per_mol": 0.52}